One bond to hydrogen stretched or pressed, calculated positions (Å) and forces (eV/Å, ±0.009). Atoms in the order of the SMILES, hydrogens last

molecule,bond,relaxed length (Å),length (Å),"force on H, away from its neighbour (eV/Å)",energy above the relaxed shape (eV)
Nc1ccc(CO/C=C\CCO)cc1,C6–H19,1.089,1.198,-2.660,0.162

Nc1ccc(CO/C=C\CCO)cc1

atom,x (Å),y (Å),z (Å),Fx (eV/Å),Fy (eV/Å),Fz (eV/Å)
N1,2.885,2.873,2.345,0.006,-0.008,-0.012
C2,2.332,1.723,1.783,-0.005,-0.016,0.051
C3,2.130,0.578,2.553,-0.012,-0.006,-0.032
C4,1.622,-0.576,1.970,0.009,0.012,0.001
C5,1.316,-0.624,0.614,0.020,-0.037,-0.114
C6,0.764,-1.871,-0.011,1.450,-0.807,-1.719
O7,-0.469,-1.646,-0.706,0.151,-0.043,-0.031
C8,-1.505,-1.235,0.088,-0.024,-0.003,0.036
C9,-2.695,-0.939,-0.432,-0.007,0.009,0.005
C10,-3.035,-1.007,-1.896,0.002,-0.007,-0.010
C11,-2.516,0.183,-2.695,-0.022,-0.011,-0.001
O12,-1.108,0.167,-2.853,0.019,-0.009,0.030
C13,1.525,0.523,-0.155,0.003,0.002,0.027
C14,2.023,1.680,0.420,-0.012,0.000,-0.042
H15,2.740,2.965,3.336,0.000,-0.005,0.007
H16,2.657,3.724,1.859,0.002,0.014,-0.005
H17,2.366,0.593,3.609,0.003,0.003,0.012
H18,1.460,-1.452,2.585,-0.001,-0.013,0.009
H19,1.498,-2.305,-0.853,-1.635,0.946,1.873
H20,0.617,-2.643,0.748,0.039,-0.044,-0.059
H21,-1.291,-1.161,1.146,0.001,0.006,-0.006
H22,-3.452,-0.607,0.264,0.005,-0.008,0.002
H23,-2.624,-1.919,-2.337,-0.004,0.011,0.005
H24,-4.119,-1.052,-2.008,0.011,-0.001,-0.003
H25,-2.826,1.113,-2.207,0.005,0.007,0.011
H26,-2.951,0.169,-3.695,-0.001,-0.002,-0.009
H27,-0.737,-0.380,-2.153,-0.004,0.012,-0.028
H28,1.282,0.519,-1.209,0.003,-0.004,0.003
H29,2.178,2.561,-0.190,-0.001,-0.001,0.001